Computed enthalpies of isomers of C2H6BrO5P (gas phase, 298.15 K, machine-learned potential, ±0.018 eV)

isomer: ΔH relative to the lowest isomer listed (eV)
- O=P(O)(O)O[C@H](Br)CO: 0.159
- O=P(O)(O)OC[C@H](O)Br: 0.000